# Computed conformers (gas phase, atoms numbered as in the SMILES, hydrogens last, machine-learned potential, ±0.4 kJ/mol)

## C=C(C)/C=C\C(=C)CC(=O)O

| conformer | shape | energy above the lowest (kJ/mol) |
| --- | --- | --- |
| 1 | C1-C2-C4-C5 62°; C4-C5-C6-C7 -177°; C5-C6-C8-C9 59°; C6-C8-C9-O10 12°; C8-C9-O11-H23 -178° | 0.0 |
| 2 | C1-C2-C4-C5 -172°; C4-C5-C6-C7 56°; C5-C6-C8-C9 64°; C6-C8-C9-O10 61°; C8-C9-O11-H23 179° | 3.8 |
| 3 | C1-C2-C4-C5 -175°; C4-C5-C6-C7 67°; C5-C6-C8-C9 -63°; C6-C8-C9-O10 -3°; C8-C9-O11-H23 180° | 4.4 |
| 4 | C1-C2-C4-C5 55°; C4-C5-C6-C7 -164°; C5-C6-C8-C9 148°; C6-C8-C9-O10 89°; C8-C9-O11-H23 178° | 6.1 |

## CCNC(=O)CNC(C)=O

| conformer | shape | energy above the lowest (kJ/mol) |
| --- | --- | --- |
| 1 | C1-C2-N3-C4 -80°; C2-N3-C4-O5 -6°; N3-C4-C6-N7 -74°; C4-C6-N7-C8 83°; C6-N7-C8-C9 179°; hydrogen bond N3-H···O10 2.05 Å | 0.0 |
| 2 | C1-C2-N3-C4 81°; C2-N3-C4-O5 8°; N3-C4-C6-N7 75°; C4-C6-N7-C8 -82°; C6-N7-C8-C9 178°; hydrogen bond N3-H···O10 2.05 Å | 0.0 |
| 3 | C1-C2-N3-C4 84°; C2-N3-C4-O5 -1°; N3-C4-C6-N7 -66°; C4-C6-N7-C8 83°; C6-N7-C8-C9 179°; hydrogen bond N3-H···O10 2.03 Å | 0.6 |
| 4 | C1-C2-N3-C4 153°; C2-N3-C4-O5 -4°; N3-C4-C6-N7 -73°; C4-C6-N7-C8 82°; C6-N7-C8-C9 -179°; hydrogen bond N3-H···O10 2.03 Å | 2.5 |
| 5 | C1-C2-N3-C4 82°; C2-N3-C4-O5 3°; N3-C4-C6-N7 179°; C4-C6-N7-C8 -178°; C6-N7-C8-C9 180° | 4.2 |

## Nc1nccnc1S(=O)(=O)[C@@H]1CCC[C@H]2S[C@@H]2CC1

| conformer | shape | energy above the lowest (kJ/mol) |
| --- | --- | --- |
| 1 | H20-N1-C2-N3 -170°; N6-C7-S8-O9 -68°; C7-S8-C11-C12 -161°; hydrogen bond N1-H···O10 1.96 Å | 0.0 |
| 2 | H20-N1-C2-N3 171°; N6-C7-S8-O9 -162°; C7-S8-C11-C12 -50°; hydrogen bond N1-H···O9 1.97 Å | 0.2 |
| 3 | H20-N1-C2-N3 -9°; N6-C7-S8-O9 -72°; C7-S8-C11-C12 -165°; hydrogen bond N1-H···O10 1.98 Å | 1.6 |
| 4 | H20-N1-C2-N3 167°; N6-C7-S8-O9 73°; C7-S8-C11-C12 -60°; hydrogen bond N1-H···O10 1.98 Å | 3.2 |
| 5 | H20-N1-C2-N3 155°; N6-C7-S8-O9 -17°; C7-S8-C11-C12 -62°; hydrogen bond N1-H···O10 2.01 Å | 7.7 |

## Nc1nccnc1S(=O)(=O)[C@@H]1CCC[C@H]2S[C@H]2CC1

| conformer | shape | energy above the lowest (kJ/mol) |
| --- | --- | --- |
| 1 | H20-N1-C2-N3 167°; N6-C7-S8-O9 72°; C7-S8-C11-C12 -58°; hydrogen bond N1-H···O10 1.98 Å | 0.0 |
| 2 | H20-N1-C2-N3 14°; N6-C7-S8-O9 -16°; C7-S8-C11-C12 -62°; hydrogen bond N1-H···O10 2.02 Å | 6.0 |
| 3 | H20-N1-C2-N3 -5°; N6-C7-S8-O9 57°; C7-S8-C11-C12 79°; hydrogen bond N1-H···O10 1.95 Å | 6.3 |
| 4 | H20-N1-C2-N3 156°; N6-C7-S8-O9 -17°; C7-S8-C11-C12 -66°; hydrogen bond N1-H···O10 2.01 Å | 23.8 |
| 5 | H20-N1-C2-N3 13°; N6-C7-S8-O9 -33°; C7-S8-C11-C12 67°; hydrogen bond N1-H···O10 1.96 Å | 25.8 |

## O=Cc1ccc2ccc(/N=N/c3cc([N+](=O)[O-])n[nH]3)cc2c1

| conformer | shape | energy above the lowest (kJ/mol) |
| --- | --- | --- |
| 1 | O1-C2-C3-C4 0°; C8-C9-N10-N11 1°; N10-N11-C12-C13 -179°; C13-C14-N15-O16 180° | 0.0 |
| 2 | O1-C2-C3-C4 -180°; C8-C9-N10-N11 -1°; N10-N11-C12-C13 180°; C13-C14-N15-O16 179° | 3.0 |
| 3 | O1-C2-C3-C4 1°; C8-C9-N10-N11 -176°; N10-N11-C12-C13 180°; C13-C14-N15-O16 -180° | 4.6 |
| 4 | O1-C2-C3-C4 -180°; C8-C9-N10-N11 1°; N10-N11-C12-C13 1°; C13-C14-N15-O16 -1° | 7.5 |
| 5 | O1-C2-C3-C4 179°; C8-C9-N10-N11 179°; N10-N11-C12-C13 -179°; C13-C14-N15-O16 180° | 8.5 |

## CN(C)[C@@H]1CC[C@@H]1C=O

| conformer | shape | energy above the lowest (kJ/mol) |
| --- | --- | --- |
| 1 | C1-N2-C4-C5 178°; C6-C7-C8-O9 5° | 0.0 |
| 2 | C1-N2-C4-C5 55°; C6-C7-C8-O9 -8° | 9.1 |
| 3 | C1-N2-C4-C5 -63°; C6-C7-C8-O9 126° | 12.0 |